## Reaction enthalpies from bond strengths (computed, isolated molecules, 298.15 K, bond dissociation enthalpies in kJ/mol, from a machine-learned potential, ±2 kJ/mol)

C=CC(OC=N)C(=O)O + O (water) -> C=CC(O)OC=N + O=CO (formic acid)
Broken: C-C in C=CC(OC=N)C(=O)O 308.7, O-H in O (water) 496.4
Formed: C-O in C=CC(O)OC=N 364.5, C-H in O=CO (formic acid) 411.6
ΔH = 805.1 - 776.1 = 29.0 kJ/mol

C=CC(OC=N)C(C)=O + N (ammonia) -> CN (methylamine) + C=CC(C=O)OC=N
Broken: C-C in C=CC(OC=N)C(C)=O 360.7, N-H in N (ammonia) 448.6
Formed: C-N in CN (methylamine) 352.4, C-H in C=CC(C=O)OC=N 375.4
ΔH = 809.3 - 727.8 = 81.5 kJ/mol